# Calculated bond lengths and angles (gas phase, atoms numbered as in the SMILES, hydrogens last)

## O=C(Oc1ncc[nH]1)c1cn[nH]c1

bond: length (Å)
- O1=C2: 1.207
- C2-O3: 1.359
- O3-C4: 1.364
- C4:N5: 1.299
- N5:C6: 1.382
- C6:C7: 1.363
- C7:N8: 1.380
- C2-C9: 1.454
- C9:C10: 1.413
- C10:N11: 1.322
- N11:N12: 1.351
- N12:C13: 1.341
- N8:C4: 1.352
- C13:C9: 1.382

angle: value (degrees)
- O1-C2-O3: 124.5
- O1-C2-C9: 125.1
- O3-C2-C9: 110.3
- C2-O3-C4: 121.7
- O3-C4-N5: 120.8
- O3-C4-N8: 125.3
- N5-C4-N8: 113.9
- C4-N5-C6: 104.0
- N5-C6-C7: 110.8
- C6-C7-N8: 105.4
- C7-N8-C4: 105.9
- C2-C9-C10: 126.9
- C2-C9-C13: 128.2
- C10-C9-C13: 104.9

## O=C(Oc1ncc[nH]1)c1cnoc1

bond: length (Å)
- O1=C2: 1.206
- C2-O3: 1.352
- O3-C4: 1.367
- C4:N5: 1.298
- N5:C6: 1.382
- C6:C7: 1.363
- C7:N8: 1.380
- C2-C9: 1.458
- C9:C10: 1.422
- C10:N11: 1.303
- N11:O12: 1.403
- O12:C13: 1.328
- N8:C4: 1.352
- C13:C9: 1.360

angle: value (degrees)
- O1-C2-O3: 125.2
- O1-C2-C9: 124.5
- O3-C2-C9: 110.3
- C2-O3-C4: 121.7
- O3-C4-N5: 120.7
- O3-C4-N8: 125.3
- N5-C4-N8: 114.0
- C4-N5-C6: 103.9
- N5-C6-C7: 110.8
- C6-C7-N8: 105.5
- C7-N8-C4: 105.8
- C2-C9-C10: 127.2
- C2-C9-C13: 129.3
- C10-C9-C13: 103.5